**Torsional energies (calculated, isolated molecules, the rest relaxed at each angle, atoms numbered as in the SMILES, hydrogens last, machine-learned potential, ±0.004 eV)**

C=C(C)/C=C/CCl:

{"c1_c2_c4_c5_angle_degrees": -165, "energy_ev": 0.019}
{"c1_c2_c4_c5_angle_degrees": -150, "energy_ev": 0.075}
{"c1_c2_c4_c5_angle_degrees": -135, "energy_ev": 0.154}
{"c1_c2_c4_c5_angle_degrees": -120, "energy_ev": 0.226}
{"c1_c2_c4_c5_angle_degrees": -105, "energy_ev": 0.260}
{"c1_c2_c4_c5_angle_degrees": -90, "energy_ev": 0.245}
{"c1_c2_c4_c5_angle_degrees": -75, "energy_ev": 0.204}
{"c1_c2_c4_c5_angle_degrees": -60, "energy_ev": 0.162}
{"c1_c2_c4_c5_angle_degrees": -45, "energy_ev": 0.135}
{"c1_c2_c4_c5_angle_degrees": -30, "energy_ev": 0.134}
{"c1_c2_c4_c5_angle_degrees": -15, "energy_ev": 0.151}
{"c1_c2_c4_c5_angle_degrees": 0, "energy_ev": 0.163}
{"c1_c2_c4_c5_angle_degrees": 15, "energy_ev": 0.151}
{"c1_c2_c4_c5_angle_degrees": 30, "energy_ev": 0.134}
{"c1_c2_c4_c5_angle_degrees": 45, "energy_ev": 0.135}
{"c1_c2_c4_c5_angle_degrees": 60, "energy_ev": 0.162}
{"c1_c2_c4_c5_angle_degrees": 75, "energy_ev": 0.204}
{"c1_c2_c4_c5_angle_degrees": 90, "energy_ev": 0.245}
{"c1_c2_c4_c5_angle_degrees": 105, "energy_ev": 0.260}
{"c1_c2_c4_c5_angle_degrees": 120, "energy_ev": 0.226}
{"c1_c2_c4_c5_angle_degrees": 135, "energy_ev": 0.154}
{"c1_c2_c4_c5_angle_degrees": 150, "energy_ev": 0.075}
{"c1_c2_c4_c5_angle_degrees": 165, "energy_ev": 0.019}
{"c1_c2_c4_c5_angle_degrees": 180, "energy_ev": 0.000}

CC(=O)C(F)(F)F:

{"c1_c2_c4_f5_angle_degrees": -165, "energy_ev": 0.004}
{"c1_c2_c4_f5_angle_degrees": -150, "energy_ev": 0.019}
{"c1_c2_c4_f5_angle_degrees": -135, "energy_ev": 0.034}
{"c1_c2_c4_f5_angle_degrees": -120, "energy_ev": 0.040}
{"c1_c2_c4_f5_angle_degrees": -105, "energy_ev": 0.034}
{"c1_c2_c4_f5_angle_degrees": -90, "energy_ev": 0.019}
{"c1_c2_c4_f5_angle_degrees": -75, "energy_ev": 0.005}
{"c1_c2_c4_f5_angle_degrees": -60, "energy_ev": 0.000}
{"c1_c2_c4_f5_angle_degrees": -45, "energy_ev": 0.004}
{"c1_c2_c4_f5_angle_degrees": -30, "energy_ev": 0.017}
{"c1_c2_c4_f5_angle_degrees": -15, "energy_ev": 0.033}
{"c1_c2_c4_f5_angle_degrees": 0, "energy_ev": 0.040}
{"c1_c2_c4_f5_angle_degrees": 15, "energy_ev": 0.033}
{"c1_c2_c4_f5_angle_degrees": 30, "energy_ev": 0.017}
{"c1_c2_c4_f5_angle_degrees": 45, "energy_ev": 0.004}
{"c1_c2_c4_f5_angle_degrees": 60, "energy_ev": 0.000}
{"c1_c2_c4_f5_angle_degrees": 75, "energy_ev": 0.005}
{"c1_c2_c4_f5_angle_degrees": 90, "energy_ev": 0.019}
{"c1_c2_c4_f5_angle_degrees": 105, "energy_ev": 0.034}
{"c1_c2_c4_f5_angle_degrees": 120, "energy_ev": 0.040}
{"c1_c2_c4_f5_angle_degrees": 135, "energy_ev": 0.034}
{"c1_c2_c4_f5_angle_degrees": 150, "energy_ev": 0.019}
{"c1_c2_c4_f5_angle_degrees": 165, "energy_ev": 0.004}
{"c1_c2_c4_f5_angle_degrees": 180, "energy_ev": 0.000}

Cc1ccc(C2=C[C@@H](C(F)(F)F)C2)cc1:

{"c4_c5_c6_c7_angle_degrees": -165, "energy_ev": 0.009}
{"c4_c5_c6_c7_angle_degrees": -150, "energy_ev": 0.035}
{"c4_c5_c6_c7_angle_degrees": -135, "energy_ev": 0.076}
{"c4_c5_c6_c7_angle_degrees": -120, "energy_ev": 0.126}
{"c4_c5_c6_c7_angle_degrees": -105, "energy_ev": 0.168}
{"c4_c5_c6_c7_angle_degrees": -90, "energy_ev": 0.184}
{"c4_c5_c6_c7_angle_degrees": -75, "energy_ev": 0.167}
{"c4_c5_c6_c7_angle_degrees": -60, "energy_ev": 0.126}
{"c4_c5_c6_c7_angle_degrees": -45, "energy_ev": 0.077}
{"c4_c5_c6_c7_angle_degrees": -30, "energy_ev": 0.036}
{"c4_c5_c6_c7_angle_degrees": -15, "energy_ev": 0.009}
{"c4_c5_c6_c7_angle_degrees": 0, "energy_ev": 0.000}
{"c4_c5_c6_c7_angle_degrees": 15, "energy_ev": 0.009}
{"c4_c5_c6_c7_angle_degrees": 30, "energy_ev": 0.036}
{"c4_c5_c6_c7_angle_degrees": 45, "energy_ev": 0.078}
{"c4_c5_c6_c7_angle_degrees": 60, "energy_ev": 0.126}
{"c4_c5_c6_c7_angle_degrees": 75, "energy_ev": 0.167}
{"c4_c5_c6_c7_angle_degrees": 90, "energy_ev": 0.184}
{"c4_c5_c6_c7_angle_degrees": 105, "energy_ev": 0.168}
{"c4_c5_c6_c7_angle_degrees": 120, "energy_ev": 0.127}
{"c4_c5_c6_c7_angle_degrees": 135, "energy_ev": 0.076}
{"c4_c5_c6_c7_angle_degrees": 150, "energy_ev": 0.035}
{"c4_c5_c6_c7_angle_degrees": 165, "energy_ev": 0.009}
{"c4_c5_c6_c7_angle_degrees": 180, "energy_ev": 0.000}